Calculated reaction enthalpies from bond strengths (isolated molecules, 298.15 K, bond dissociation enthalpies in kcal/mol, machine-learned potential, ±0.5 kcal/mol)

COOC1CCCC1C#N + water (O) -> N#CC1CCCC1O + methyl hydroperoxide (COO): ΔH 7.9 kcal/mol
  broken: C-O in COOC1CCCC1C#N 69.5, O-H in water (O) 118.6
  formed: C-O in N#CC1CCCC1O 94.8, O-H in methyl hydroperoxide (COO) 85.4